## Geometry, computed (isolated molecules, Å, at the energy minimum)

25
C9H11N3O2
H 1.77 0.24 -0.30
H -0.69 2.69 2.02
C -0.67 3.07 1.00
H -2.79 -2.50 -0.11
H 1.06 0.12 -2.65
C 1.81 -1.84 0.08
N -0.93 -1.64 -0.36
H 1.87 -0.89 2.88
H 2.08 -2.73 -0.47
H -3.85 -0.37 0.69
H 2.47 -0.91 -2.40
C -2.81 -0.40 0.39
C -2.22 -1.58 -0.04
N -2.13 0.73 0.45
O 1.64 -0.72 1.97
C -0.22 -0.51 -0.30
H 0.86 -1.64 -2.52
C 1.24 -0.65 -0.64
C 1.42 -0.78 -2.15
N 2.04 -1.90 1.33
C -0.85 0.69 0.08
O 0.79 2.22 -0.68
H -0.04 3.95 0.93
H -1.70 3.32 0.74
C -0.14 2.02 0.07
SMILES: CC(=O)c1nccnc1[C@H](C)/C=N\O

37
C11H16N4O5S
C 1.00 -0.09 -2.88
N -2.89 2.63 -0.39
H 0.66 2.54 -1.50
C 0.45 -0.78 3.47
O -0.17 -2.21 -0.91
H 4.02 -1.01 -1.09
C -0.04 -3.80 0.84
S -2.64 1.04 -0.16
C -0.02 -2.41 0.28
N 2.33 -0.30 -0.81
H -0.10 2.72 1.18
O 3.29 -0.83 -1.69
C 0.61 0.56 3.15
O -2.36 0.84 1.23
O -3.74 0.37 -0.79
C 0.65 2.17 -0.47
C -1.20 0.53 -1.09
H -1.26 1.06 -2.05
C 0.21 0.69 -0.49
H 0.49 -1.13 4.49
H -0.85 -3.90 1.56
C 1.25 0.03 -1.41
O -0.19 3.03 0.27
H 0.80 1.30 3.91
N 0.55 0.98 1.89
H 0.23 -0.83 -3.06
H 1.90 -0.38 -3.39
N 0.25 -1.69 2.52
C 0.31 0.09 0.92
H -1.40 -0.52 -1.28
H 1.67 2.21 -0.09
H -0.17 -4.49 0.02
H -2.05 3.17 -0.18
H 0.89 -4.00 1.38
C 0.18 -1.27 1.25
H 0.65 0.86 -3.28
H -3.31 2.82 -1.29
SMILES: CC(=O)c1nccnc1[C@](CO)(CS(N)(=O)=O)/C(C)=N/O

37
C11H16N4O5S
O -1.56 0.23 -2.11
H 1.57 1.54 -1.69
H -4.07 -1.45 0.91
C -0.67 2.58 0.50
N -1.60 1.36 -1.26
N -1.88 -2.67 0.23
C -3.65 -0.45 0.93
C -1.16 -3.58 -0.43
C 1.28 0.41 1.00
C -0.15 -1.09 -0.28
H 1.77 -0.54 1.18
H -2.28 0.41 -2.71
N 3.93 0.68 0.90
H -3.80 -0.01 -0.06
C 1.33 0.49 -1.57
H 0.23 3.18 0.35
C -2.18 -0.51 1.20
O 2.66 2.01 2.53
H 4.73 1.15 1.30
O 2.46 2.62 0.15
C -0.65 1.38 -0.39
H 4.02 0.48 -0.09
H -1.58 -4.58 -0.51
H 0.67 -4.01 -1.48
H 0.77 0.14 -2.43
C 0.07 -3.26 -0.97
O 2.57 -0.20 -1.45
H -4.13 0.17 1.68
H -0.71 2.29 1.55
N 0.56 -2.03 -0.91
S 2.60 1.62 1.16
O -1.63 0.11 2.08
C -1.37 -1.44 0.33
H -1.54 3.19 0.26
H 2.32 -1.13 -1.42
H 0.63 0.60 1.85
C 0.44 0.32 -0.30
SMILES: CC(=O)c1nccnc1[C@](CO)(CS(N)(=O)=O)/C(C)=N\O